**Effects of one substituent (calculated, isolated molecules, 298.15 K, ±0.6 kcal/mol)**

Bond dissociation enthalpy:

substituent: molecule | product | bond dissociation enthalpy (kcal/mol)
- bromo: CSCC(=O)c1cccc(Br)c1 | CSC[C]=O + Brc1c[c]ccc1 | 98.0
- chloro: CSCC(=O)c1cccc(Cl)c1 | CSC[C]=O + Clc1c[c]ccc1 | 98.0
- fluoro: CSCC(=O)c1cccc(F)c1 | CSC[C]=O + Fc1c[c]ccc1 | 98.2
- cyano: CSCC(=O)c1cccc(C#N)c1 | CSC[C]=O + N#Cc1c[c]ccc1 | 98.2
- formyl: CSCC(=O)c1cccc(C=O)c1 | CSC[C]=O + O=Cc1c[c]ccc1 | 98.3
- mercapto: CSCC(=O)c1cccc(S)c1 | CSC[C]=O + Sc1c[c]ccc1 | 98.3
- H: CSCC(=O)c1ccccc1 | CSC[C]=O + [c]1ccccc1 | 98.3
- ethynyl: C#Cc1cccc(C(=O)CSC)c1 | C#Cc1c[c]ccc1 + CSC[C]=O | 98.3
- methyl: CSCC(=O)c1cccc(C)c1 | CSC[C]=O + Cc1c[c]ccc1 | 98.4
- nitro: CSCC(=O)c1cccc([N+](=O)[O-])c1 | CSC[C]=O + O=[N+]([O-])c1c[c]ccc1 | 98.4
- trifluoromethyl: CSCC(=O)c1cccc(C(F)(F)F)c1 | CSC[C]=O + FC(F)(F)c1c[c]ccc1 | 98.4
- vinyl: C=Cc1cccc(C(=O)CSC)c1 | C=Cc1c[c]ccc1 + CSC[C]=O | 98.4
- hydroxymethyl: CSCC(=O)c1cccc(CO)c1 | CSC[C]=O + OCc1c[c]ccc1 | 98.5
- ethyl: CCc1cccc(C(=O)CSC)c1 | CCc1c[c]ccc1 + CSC[C]=O | 98.5
- carboxy: CSCC(=O)c1cccc(C(=O)O)c1 | CSC[C]=O + O=C(O)c1c[c]ccc1 | 98.5
- acetyl: CSCC(=O)c1cccc(C(C)=O)c1 | CSC[C]=O + CC(=O)c1c[c]ccc1 | 98.5
- isopropyl: CSCC(=O)c1cccc(C(C)C)c1 | CSC[C]=O + CC(C)c1c[c]ccc1 | 98.5
- amino: CSCC(=O)c1cccc(N)c1 | CSC[C]=O + Nc1c[c]ccc1 | 98.6
- tert-butyl: CSCC(=O)c1cccc(C(C)(C)C)c1 | CSC[C]=O + CC(C)(C)c1c[c]ccc1 | 98.6
- methoxycarbonyl: COC(=O)c1cccc(C(=O)CSC)c1 | COC(=O)c1c[c]ccc1 + CSC[C]=O | 98.6
- methylthio: CSCC(=O)c1cccc(SC)c1 | CSC[C]=O + CSc1c[c]ccc1 | 98.6
- cyclopropyl: CSCC(=O)c1cccc(C2CC2)c1 | CSC[C]=O + [c]1cccc(C2CC2)c1 | 98.7
- dimethylamino: CSCC(=O)c1cccc(N(C)C)c1 | CSC[C]=O + CN(C)c1c[c]ccc1 | 98.7
- aminomethyl: CSCC(=O)c1cccc(CN)c1 | CSC[C]=O + NCc1c[c]ccc1 | 98.7
- phenyl: CSCC(=O)c1cccc(-c2ccccc2)c1 | CSC[C]=O + [c]1cccc(-c2ccccc2)c1 | 98.7
- acetoxy: CSCC(=O)c1cccc(OC(C)=O)c1 | CSC[C]=O + CC(=O)Oc1c[c]ccc1 | 98.7
- hydroxy: CSCC(=O)c1cccc(O)c1 | CSC[C]=O + Oc1c[c]ccc1 | 98.8
- methoxy: COc1cccc(C(=O)CSC)c1 | COc1c[c]ccc1 + CSC[C]=O | 98.8
- methylsulfonyl: CSCC(=O)c1cccc(S(C)(=O)=O)c1 | CSC[C]=O + CS(=O)(=O)c1c[c]ccc1 | 98.8
- carbamoyl: CSCC(=O)c1cccc(C(N)=O)c1 | CSC[C]=O + NC(=O)c1c[c]ccc1 | 98.9
- acetamido: CSCC(=O)c1cccc(NC(C)=O)c1 | CSC[C]=O + CC(=O)Nc1c[c]ccc1 | 98.9
- benzyl: CSCC(=O)c1cccc(Cc2ccccc2)c1 | CSC[C]=O + [c]1cccc(Cc2ccccc2)c1 | 98.9

- tert-butyl: CC(C)(C)N1CCC(Cc2ccccc2)C1 | CC(C)(C)N1CC[C](Cc2ccccc2)C1 + [H] | 95.8
- methylthio: CSN1CCC(Cc2ccccc2)C1 | CSN1CC[C](Cc2ccccc2)C1 + [H] | 95.8
- aminomethyl: NCN1CCC(Cc2ccccc2)C1 | NCN1CC[C](Cc2ccccc2)C1 + [H] | 95.9
- acetamido: CC(=O)NN1CCC(Cc2ccccc2)C1 | CC(=O)NN1CC[C](Cc2ccccc2)C1 + [H] | 96.0
- methylsulfonyl: CS(=O)(=O)N1CCC(Cc2ccccc2)C1 | CS(=O)(=O)N1CC[C](Cc2ccccc2)C1 + [H] | 96.0
- hydroxy: ON1CCC(Cc2ccccc2)C1 | ON1CC[C](Cc2ccccc2)C1 + [H] | 96.1
- H: c1ccc(CC2CCNC2)cc1 | c1ccc(C[C]2CCNC2)cc1 + [H] | 96.2
- amino: NN1CCC(Cc2ccccc2)C1 | NN1CC[C](Cc2ccccc2)C1 + [H] | 96.3
- hydroxymethyl: OCN1CCC(Cc2ccccc2)C1 | OCN1CC[C](Cc2ccccc2)C1 + [H] | 96.3
- isopropyl: CC(C)N1CCC(Cc2ccccc2)C1 | CC(C)N1CC[C](Cc2ccccc2)C1 + [H] | 96.3
- vinyl: C=CN1CCC(Cc2ccccc2)C1 | C=CN1CC[C](Cc2ccccc2)C1 + [H] | 96.3
- mercapto: SN1CCC(Cc2ccccc2)C1 | SN1CC[C](Cc2ccccc2)C1 + [H] | 96.3
- ethyl: CCN1CCC(Cc2ccccc2)C1 | CCN1CC[C](Cc2ccccc2)C1 + [H] | 96.3
- ethynyl: C#CN1CCC(Cc2ccccc2)C1 | C#CN1CC[C](Cc2ccccc2)C1 + [H] | 96.3
- chloro: ClN1CCC(Cc2ccccc2)C1 | ClN1CC[C](Cc2ccccc2)C1 + [H] | 96.4
- trifluoromethyl: FC(F)(F)N1CCC(Cc2ccccc2)C1 | FC(F)(F)N1CC[C](Cc2ccccc2)C1 + [H] | 96.4
- methyl: CN1CCC(Cc2ccccc2)C1 | CN1CC[C](Cc2ccccc2)C1 + [H] | 96.4
- cyclopropyl: c1ccc(CC2CCN(C3CC3)C2)cc1 | c1ccc(C[C]2CCN(C3CC3)C2)cc1 + [H] | 96.5
- fluoro: FN1CCC(Cc2ccccc2)C1 | FN1CC[C](Cc2ccccc2)C1 + [H] | 96.5
- bromo: BrN1CCC(Cc2ccccc2)C1 | BrN1CC[C](Cc2ccccc2)C1 + [H] | 96.5
- methoxy: CON1CCC(Cc2ccccc2)C1 | CON1CC[C](Cc2ccccc2)C1 + [H] | 96.6
- phenyl: c1ccc(CC2CCN(c3ccccc3)C2)cc1 | c1ccc(C[C]2CCN(c3ccccc3)C2)cc1 + [H] | 96.7
- cyano: N#CN1CCC(Cc2ccccc2)C1 | N#CN1CC[C](Cc2ccccc2)C1 + [H] | 96.8
- acetoxy: CC(=O)ON1CCC(Cc2ccccc2)C1 | CC(=O)ON1CC[C](Cc2ccccc2)C1 + [H] | 96.9
- dimethylamino: CN(C)N1CCC(Cc2ccccc2)C1 | CN(C)N1CC[C](Cc2ccccc2)C1 + [H] | 96.9
- nitro: O=[N+]([O-])N1CCC(Cc2ccccc2)C1 | O=[N+]([O-])N1CC[C](Cc2ccccc2)C1 + [H] | 96.9
- carbamoyl: NC(=O)N1CCC(Cc2ccccc2)C1 | NC(=O)N1CC[C](Cc2ccccc2)C1 + [H] | 97.2
- formyl: O=CN1CCC(Cc2ccccc2)C1 | O=CN1CC[C](Cc2ccccc2)C1 + [H] | 97.3
- methoxycarbonyl: COC(=O)N1CCC(Cc2ccccc2)C1 | COC(=O)N1CC[C](Cc2ccccc2)C1 + [H] | 97.3
- carboxy: O=C(O)N1CCC(Cc2ccccc2)C1 | O=C(O)N1CC[C](Cc2ccccc2)C1 + [H] | 97.4
- acetyl: CC(=O)N1CCC(Cc2ccccc2)C1 | CC(=O)N1CC[C](Cc2ccccc2)C1 + [H] | 97.7

Deprotonation enthalpy:

substituent: molecule | product | deprotonation enthalpy (kcal/mol)
- methylsulfonyl: CS(=O)(=O)CNC(=O)CC=[N+]=[N-] | CS(=O)(=O)CNC(=O)[CH-]C=[N+]=[N-] | 344.2
- acetoxy: CC(=O)OCNC(=O)CC=[N+]=[N-] | CC(=O)OCNC(=O)[CH-]C=[N+]=[N-] | 353.4
- fluoro: [N-]=[N+]=CCC(=O)NCF | [N-]=[N+]=C[CH-]C(=O)NCF | 355.0
- cyclopropyl: [N-]=[N+]=CCC(=O)NCC1CC1 | [N-]=[N+]=C[CH-]C(=O)NCC1CC1 | 359.3
- benzyl: [N-]=[N+]=CCC(=O)NCCc1ccccc1 | [N-]=[N+]=C[CH-]C(=O)NCCc1ccccc1 | 359.5
- isopropyl: CC(C)CNC(=O)CC=[N+]=[N-] | CC(C)CNC(=O)[CH-]C=[N+]=[N-] | 359.9
- H: CNC(=O)CC=[N+]=[N-] | CNC(=O)[CH-]C=[N+]=[N-] | 360.7
- dimethylamino: CN(C)CNC(=O)CC=[N+]=[N-] | CN(C)CNC(=O)[CH-]C=[N+]=[N-] | 360.8